Conformers (calculated, gas phase, atoms numbered as in the SMILES, hydrogens last, machine-learned potential, ±0.4 kJ/mol)

**O=C(N[C@@H]1CC[C@@H]2CCN[C@@H]2C1)N[C@H]1CC[C@@H]2CCCC[C@@H]2C1**

conformer: shape | relative energy (kJ/mol)
1: O1-C2-N3-C4 -15°; C2-N3-C4-C5 -71°; O1-C2-N13-C14 -13°; C2-N13-C14-C15 159° | 0.00
2: O1-C2-N3-C4 -155°; C2-N3-C4-C5 51°; O1-C2-N13-C14 10°; C2-N13-C14-C15 -66°; hydrogen bond N13-H···N10 1.94 Å | 12.54
3: O1-C2-N3-C4 -134°; C2-N3-C4-C5 50°; O1-C2-N13-C14 -2°; C2-N13-C14-C15 87° | 19.75
4: O1-C2-N3-C4 -14°; C2-N3-C4-C5 -72°; O1-C2-N13-C14 -13°; C2-N13-C14-C15 162° | 24.01
5: O1-C2-N3-C4 8°; C2-N3-C4-C5 -70°; O1-C2-N13-C14 156°; C2-N13-C14-C15 176° | 25.38

**O=C(N[C@@H]1CC[C@@H]2CCCC[C@H]2C1)c1ccc2ccnnc2c1**

1: O1-C2-N3-C4 2°; C2-N3-C4-C5 -156°; O1-C2-C14-C15 25°; N3 on C4 axial; C8 on C7 equatorial; C11 on C12 equatorial; C6 on C7 equatorial; C13 on C12 equatorial | 0.00
2: O1-C2-N3-C4 5°; C2-N3-C4-C5 -161°; O1-C2-C14-C15 156°; N3 on C4 axial; C8 on C7 equatorial; C11 on C12 equatorial; C6 on C7 equatorial; C13 on C12 equatorial | 7.02
3: O1-C2-N3-C4 -151°; C2-N3-C4-C5 178°; O1-C2-C14-C15 41°; N3 on C4 axial; C8 on C7 equatorial; C11 on C12 equatorial; C6 on C7 equatorial; C13 on C12 equatorial | 18.74
4: O1-C2-N3-C4 -3°; C2-N3-C4-C5 -83°; O1-C2-C14-C15 -25° | 24.09
5: O1-C2-N3-C4 4°; C2-N3-C4-C5 -146°; O1-C2-C14-C15 25° | 26.46

**O=C(N[C@@H]1CC[C@H]2CCCC[C@@H]2C1)c1ccc2ccnnc2c1**

1: O1-C2-N3-C4 -3°; C2-N3-C4-C5 -83°; O1-C2-C14-C15 20°; N3 on C4 equatorial; C8 on C7 equatorial; C11 on C12 equatorial; C6 on C7 equatorial; C13 on C12 equatorial | 0.00
2: O1-C2-N3-C4 4°; C2-N3-C4-C5 -154°; O1-C2-C14-C15 24°; N3 on C4 equatorial; C8 on C7 equatorial; C11 on C12 equatorial; C6 on C7 equatorial; C13 on C12 equatorial | 0.32
3: O1-C2-N3-C4 -1°; C2-N3-C4-C5 -82°; O1-C2-C14-C15 153°; N3 on C4 equatorial; C8 on C7 equatorial; C11 on C12 equatorial; C6 on C7 equatorial; C13 on C12 equatorial | 7.48
4: O1-C2-N3-C4 149°; C2-N3-C4-C5 -71°; O1-C2-C14-C15 -42°; N3 on C4 equatorial; C8 on C7 equatorial; C11 on C12 equatorial; C6 on C7 equatorial; C13 on C12 equatorial | 17.33
5: O1-C2-N3-C4 150°; C2-N3-C4-C5 -72°; O1-C2-C14-C15 128°; N3 on C4 equatorial; C8 on C7 equatorial; C11 on C12 equatorial; C6 on C7 equatorial; C13 on C12 equatorial | 21.49